# Calculated enthalpies of homolysis (isolated molecules, 298.15 K, machine-learned potential, ±0.6 kcal/mol)

## CSC1CC(CCO)C1

bond: radicals formed; enthalpy of homolysis (kcal/mol)
C-S: [CH3] + OCCC1CC([S])C1; 73.1
C-S: C[S] + OCCC1C[CH]C1; 74.7
C-C: CSC1C[CH]C1 + [CH2]CO; 90.9
C-C: [CH2]C1CC(SC)C1 + [CH2]O; 85.8
C-O: [CH2]CC1CC(SC)C1 + [OH]; 94.2
C-H: [CH2]SC1CC(CCO)C1 + [H]; 93.5
C-H: CS[C]1CC(CCO)C1 + [H]; 93.2
C-H: CSC1[CH]C(CCO)C1 + [H]; 100.7
C-H: CSC1C[C](CCO)C1 + [H]; 96.4
C-H: CSC1CC([CH]CO)C1 + [H]; 98.9
C-H: CSC1CC(C[CH]O)C1 + [H]; 95.1
O-H: CSC1CC(CC[O])C1 + [H]; 104.9

## CSC1CC(N(C)c2ccno2)CCC1C(N)=O

C-S: [CH3] + CN(c1ccno1)C1CCC(C(N)=O)C([S])C1; 75.4
C-S: C[S] + CN(c1ccno1)C1C[CH]C(C(N)=O)CC1; 73.6
C-N: CSC1C[CH]CCC1C(N)=O + C[N]c1ccno1; 68.9
C-N: CSC1CC([N]c2ccno2)CCC1C(N)=O + [CH3]; 67.2
C-N: C[N]C1CCC(C(N)=O)C(SC)C1 + [c]1ccno1; 106.0
C-C: CSC1[CH]CCC(N(C)c2ccno2)C1 + N[C]=O; 85.7
C-N: CSC1CC(N(C)c2ccno2)CCC1[C]=O + [NH2]; 99.6
C-H: [CH2]SC1CC(N(C)c2ccno2)CCC1C(N)=O + [H]; 94.3
C-H: CS[C]1CC(N(C)c2ccno2)CCC1C(N)=O + [H]; 91.3
C-H: CSC1[CH]C(N(C)c2ccno2)CCC1C(N)=O + [H]; 100.2
C-H: CSC1C[C](N(C)c2ccno2)CCC1C(N)=O + [H]; 94.8
C-H: [CH2]N(c1ccno1)C1CCC(C(N)=O)C(SC)C1 + [H]; 94.0
C-H: CSC1CC(N(C)c2[c]cno2)CCC1C(N)=O + [H]; 122.7
C-H: CSC1CC(N(C)c2c[c]no2)CCC1C(N)=O + [H]; 116.9
C-H: CSC1CC(N(C)c2ccno2)[CH]CC1C(N)=O + [H]; 100.1
C-H: CSC1CC(N(C)c2ccno2)C[CH]C1C(N)=O + [H]; 99.9
C-H: CSC1CC(N(C)c2ccno2)CC[C]1C(N)=O + [H]; 91.6
N-H: CSC1CC(N(C)c2ccno2)CCC1C([NH])=O + [H]; 111.7